Heats of reaction (computed, isolated molecules, 298.15 K, ±3 kJ/mol):

reaction	type	reaction enthalpy (kJ/mol)
C#CCC(C=O)OC + CO (methanol) -> C#CCC(OC)C(O)OC	addition of methanol to the carbonyl group	-66.1
C#CCC(C=O)OC + NO (hydroxylamine) -> C#CCC(C=NO)OC + O (water)	oxime formation	-62.3
C#CCC(C=O)c1ccc(F)cc1 + C (methane) -> C#CCC (ethylacetylene) + O=CCc1ccc(F)cc1	exchange of groups with methane	18.3
C#CCC(C=O)c1ccc(F)cc1 + C#N (hydrogen cyanide) -> C#CCC(c1ccc(F)cc1)C(O)C#N	addition of hydrogen cyanide to the carbonyl group	-60.1